## Calculated heats of reaction (isolated molecules, 298.15 K, machine-learned potential, ±3 kJ/mol)

| reaction | type | heat of reaction (kJ/mol) |
| --- | --- | --- |
| CC(=O)OC1CCCCC1C(F)(F)F + C (methane) → CC(=O)OC1CCCCC1C + FC(F)F (fluoroform) | exchange of groups with methane | 29.3 |
| CC(=O)OC1CCCCC1C(F)(F)F + C (methane) → CC (ethane) + O=COC1CCCCC1C(F)(F)F | exchange of groups with methane | 43.2 |
| CC(=O)OC1CCCCC1C(F)(F)F + O (water) → CC(=O)O (acetic acid) + OC1CCCCC1C(F)(F)F | hydrolysis of the C(=O)-O bond | 11.4 |
| CC(=O)OC1CCCCC1C(F)(F)F + ClCl (chlorine) → CC(=O)OC1CC(Cl)CCC1C(F)(F)F + Cl (hydrogen chloride) | chlorination of a saturated carbon | -127.0 |
| CC(=O)OC1CCCCC1C(F)(F)F + ClCl (chlorine) → CC(=O)OC1CCCC(Cl)C1C(F)(F)F + Cl (hydrogen chloride) | chlorination of a saturated carbon | -116.9 |
| O=P(O)(O)OC1CCCC1 + O (water) → O=P(O)(O)O (phosphoric acid) + OC1CCCC1 (hydroxycyclopentane) | hydrolysis of the phosphate | 16.4 |
| O=P(O)(O)OC1CCCC1 + ClCl (chlorine) → O=P(O)(O)OC1CCC(Cl)C1 + Cl (hydrogen chloride) | chlorination of a saturated carbon | -130.2 |
| O=P(O)(O)OC1CCCC1 + ClCl (chlorine) → O=P(O)(O)OC1(Cl)CCCC1 + Cl (hydrogen chloride) | chlorination of a saturated carbon | -132.2 |
| O=CC1CCCC1[N+](=O)[O-] + C#N (hydrogen cyanide) → N#CC(O)C1CCCC1[N+](=O)[O-] | addition of hydrogen cyanide to the carbonyl group | -58.2 |
| O=CC1CCCC1[N+](=O)[O-] + O (water) → O=[N+]([O-])C1CCCC1C(O)O | hydration of the carbonyl group | -43.0 |
| O=CC1CCCC1[N+](=O)[O-] + ClCl (chlorine) → O=CC1CCCC1(Cl)[N+](=O)[O-] + Cl (hydrogen chloride) | chlorination of a saturated carbon | -102.1 |
| O=CC1CCCC1[N+](=O)[O-] + NO (hydroxylamine) → O=[N+]([O-])C1CCCC1C=NO + O (water) | oxime formation | -53.2 |
| O=CC1CCCC1[N+](=O)[O-] + OO (hydrogen peroxide) → O=C(O)C1CCCC1[N+](=O)[O-] + O (water) | oxidation of the C(=O)-H group with hydrogen peroxide | -369.2 |
| O=CC1CCCC1[N+](=O)[O-] + [H][H] (hydrogen) → O=[N+]([O-])C1CCCC1CO | hydrogenation of the C=O bond | -80.6 |
| O=CC1CCCC1[N+](=O)[O-] + 3 [H][H] (hydrogen) → NC1CCCC1C=O + 2 O (water) | reduction of the nitro group with hydrogen | -432.0 |
| O=CC1CCCC1[N+](=O)[O-] + CN (methylamine) → CN=CC1CCCC1[N+](=O)[O-] + O (water) | imine formation with methylamine | -24.7 |
| C=CCC(C)CC(C)C + O (water) → CC(C)CC(C)CC(C)O | addition of water to the C=C bond | -49.5 |
| C=CCC(C)CC(C)C + C (methane) → C=CCC (1-butene) + CCCC(C)C | exchange of groups with methane | 18.3 |
| C=CCC(C)CC(C)C + C=CC=C (1,3-butadiene) → CC(C)CC(C)CC1CC=CCC1 | Diels-Alder reaction with 1,3-butadiene | -163.5 |
| C=CCC(C)CC(C)C + Br (hydrogen bromide) → CC(C)CC(C)CCCBr | addition of hydrogen bromide to the C=C bond | -68.8 |
| C=CCC(C)CC(C)C + Cl (hydrogen chloride) → CC(C)CC(C)CC(C)Cl | addition of hydrogen chloride to the C=C bond | -74.7 |
| C=CCC(C)CC(C)C + ClCl (chlorine) → C=CCC(C)(Cl)CC(C)C + Cl (hydrogen chloride) | chlorination of a saturated carbon | -132.6 |
| C=CCC(C)CC(C)C + O (water) → CC(C)CC(C)CCCO | addition of water to the C=C bond | -30.6 |
| C=CCC(C)CC(C)C + [H][H] (hydrogen) → CCCC(C)CC(C)C | hydrogenation of the C=C bond | -122.5 |
| C=CC1CCC(CN)C1 + ClCl (chlorine) → C=CC1CC(CN)CC1Cl + Cl (hydrogen chloride) | chlorination of a saturated carbon | -131.9 |
| C=CC1CCC(CN)C1 + [H][H] (hydrogen) → CCC1CCC(CN)C1 | hydrogenation of the C=C bond | -124.5 |
| C=CC1CCC(CN)C1 + Cl (hydrogen chloride) → CC(Cl)C1CCC(CN)C1 | addition of hydrogen chloride to the C=C bond | -74.7 |
| C=CC1CCC(CN)C1 + Br (hydrogen bromide) → CC(Br)C1CCC(CN)C1 | addition of hydrogen bromide to the C=C bond | -83.0 |
| C=CC1CCC(CN)C1 + Br (hydrogen bromide) → NCC1CCC(CCBr)C1 | addition of hydrogen bromide to the C=C bond | -70.8 |
| C=CC1CCC(CN)C1 + ClCl (chlorine) → C=CC1(Cl)CCC(CN)C1 + Cl (hydrogen chloride) | chlorination of a saturated carbon | -136.8 |
| C=CC1CCC(CN)C1 + O (water) → CC(O)C1CCC(CN)C1 | addition of water to the C=C bond | -49.6 |
| C=CC1CCC(CN)C1 + BrBr (bromine) → NCC1CCC(C(Br)CBr)C1 | addition of bromine to the C=C bond | -126.2 |
| CC(C)c1csc(C2CC2)n1 + ClCl (chlorine) → CC(C)c1csc(C2CC2Cl)n1 + Cl (hydrogen chloride) | chlorination of a saturated carbon | -117.2 |
| CC(C)c1csc(C2CC2)n1 + C (methane) → CC (ethane) + CCc1csc(C2CC2)n1 | exchange of groups with methane | 18.2 |
| CC(C)c1csc(C2CC2)n1 + [H][H] (hydrogen) → CC(C)c1csc(C(C)C)n1 | opening of the three-membered ring with hydrogen | -152.1 |
| CC(C)c1csc(C2CC2)n1 + O[N+](=O)[O-] (nitric acid) → CC(C)c1nc(C2CC2)sc1[N+](=O)[O-] + O (water) | nitration of the aromatic ring with nitric acid | -105.5 |
| CC(C)c1csc(C2CC2)n1 + [H][H] (hydrogen) → CCCc1nc(C(C)C)cs1 | opening of the three-membered ring with hydrogen | -146.5 |
| CC(C)c1csc(C2CC2)n1 + ClCl (chlorine) → CC(CCl)c1csc(C2CC2)n1 + Cl (hydrogen chloride) | chlorination of a saturated carbon | -121.6 |
| CC(C)c1csc(C2CC2)n1 + ClCl (chlorine) → CC(C)c1nc(C2CC2)sc1Cl + Cl (hydrogen chloride) | chlorination of the aromatic ring | -105.0 |
| c1n[nH]c2c1CCS2 + OO (hydrogen peroxide) → O=S1CCc2cn[nH]c21 + O (water) | oxidation of the sulfur atom with hydrogen peroxide | -204.7 |
| c1n[nH]c2c1CCS2 + ClCl (chlorine) → Clc1n[nH]c2c1CCS2 + Cl (hydrogen chloride) | chlorination of the aromatic ring | -117.6 |
| c1n[nH]c2c1CCS2 + ClCl (chlorine) → ClC1CSc2[nH]ncc21 + Cl (hydrogen chloride) | chlorination of a saturated carbon | -125.4 |
| c1n[nH]c2c1CCS2 + ClCl (chlorine) → ClC1Cc2cn[nH]c2S1 + Cl (hydrogen chloride) | chlorination of a saturated carbon | -117.8 |
| c1n[nH]c2c1CCS2 + O[N+](=O)[O-] (nitric acid) → O=[N+]([O-])c1n[nH]c2c1CCS2 + O (water) | nitration of the aromatic ring with nitric acid | -114.6 |
| COC(=O)c1ccc(C=O)[nH]1 + C (methane) → COC=O (methyl formate) + Cc1ccc(C=O)[nH]1 | exchange of groups with methane | 39.6 |
| COC(=O)c1ccc(C=O)[nH]1 + ClCl (chlorine) → O=Cc1ccc(C(=O)OCCl)[nH]1 + Cl (hydrogen chloride) | chlorination of a saturated carbon | -116.0 |
| COC(=O)c1ccc(C=O)[nH]1 + C (methane) → C=O (formaldehyde) + COC(=O)c1ccc(C)[nH]1 | exchange of groups with methane | 56.5 |
| COC(=O)c1ccc(C=O)[nH]1 + O[N+](=O)[O-] (nitric acid) → COC(=O)c1cc([N+](=O)[O-])c(C=O)[nH]1 + O (water) | nitration of the aromatic ring with nitric acid | -111.1 |
| COC(=O)c1ccc(C=O)[nH]1 + NO (hydroxylamine) → COC(=O)c1ccc(C=NO)[nH]1 + O (water) | oxime formation | -54.9 |
| COC(=O)c1ccc(C=O)[nH]1 + O (water) → CO (methanol) + O=Cc1ccc(C(=O)O)[nH]1 | hydrolysis of the C(=O)-O bond | 21.6 |
| COC(=O)c1ccc(C=O)[nH]1 + C#N (hydrogen cyanide) → COC(=O)c1ccc(C(O)C#N)[nH]1 | addition of hydrogen cyanide to the carbonyl group | -28.0 |
| COC(=O)c1ccc(C=O)[nH]1 + CN (methylamine) → CN=Cc1ccc(C(=O)OC)[nH]1 + O (water) | imine formation with methylamine | -24.3 |
| O=C1CC(c2ccccc2)CCN1C(F)(F)F + O[N+](=O)[O-] (nitric acid) → O=C1CC(c2cccc([N+](=O)[O-])c2)CCN1C(F)(F)F + O (water) | nitration of the aromatic ring with nitric acid | -125.5 |
| O=C1CC(c2ccccc2)CCN1C(F)(F)F + O[N+](=O)[O-] (nitric acid) → O=C1CC(c2ccccc2[N+](=O)[O-])CCN1C(F)(F)F + O (water) | nitration of the aromatic ring with nitric acid | -113.3 |
| O=C1CC(c2ccccc2)CCN1C(F)(F)F + ClCl (chlorine) → O=C1CC(c2ccc(Cl)cc2)CCN1C(F)(F)F + Cl (hydrogen chloride) | chlorination of the aromatic ring | -122.9 |
| O=C1CC(c2ccccc2)CCN1C(F)(F)F + ClCl (chlorine) → O=C1CC(c2cccc(Cl)c2)CCN1C(F)(F)F + Cl (hydrogen chloride) | chlorination of the aromatic ring | -122.5 |
| O=C1CC(c2ccccc2)CCN1C(F)(F)F + ClCl (chlorine) → O=C1CC(c2ccccc2)CC(Cl)N1C(F)(F)F + Cl (hydrogen chloride) | chlorination of a saturated carbon | -128.9 |
| O=C1CC(c2ccccc2)CCN1C(F)(F)F + ClCl (chlorine) → O=C1CC(Cl)(c2ccccc2)CCN1C(F)(F)F + Cl (hydrogen chloride) | chlorination of a saturated carbon | -124.8 |
| CCC(CCC(N)=O)CC(N)=O + C (methane) → CC (ethane) + CC(CCC(N)=O)CC(N)=O | exchange of groups with methane | 9.2 |
| CCC(CCC(N)=O)CC(N)=O + C (methane) → CCCC(CC)CC(N)=O + NC=O (formamide) | exchange of groups with methane | 51.4 |
| CCC(CCC(N)=O)CC(N)=O + O (water) → CCC(CCC(N)=O)CC(=O)O + N (ammonia) | hydrolysis of the C(=O)-N bond | 6.8 |
| CCC(CCC(N)=O)CC(N)=O + O (water) → CCC(CCC(=O)O)CC(N)=O + N (ammonia) | hydrolysis of the C(=O)-N bond | 10.1 |
| CCC(CCC(N)=O)CC(N)=O + ClCl (chlorine) → CCC(CC(N)=O)CC(Cl)C(N)=O + Cl (hydrogen chloride) | chlorination of a saturated carbon | -118.1 |
| CCC(CCC(N)=O)CC(N)=O + ClCl (chlorine) → CCC(CCC(N)=O)C(Cl)C(N)=O + Cl (hydrogen chloride) | chlorination of a saturated carbon | -114.1 |
| C=CCC(=N)c1ccc(C)cc1 + C (methane) → C=CCC (1-butene) + Cc1ccc(C=N)cc1 | exchange of groups with methane | 26.6 |
| C=CCC(=N)c1ccc(C)cc1 + ClCl (chlorine) → C=CCC(=N)c1ccc(C)cc1Cl + Cl (hydrogen chloride) | chlorination of the aromatic ring | -111.6 |
| C=CCC(=N)c1ccc(C)cc1 + BrBr (bromine) → Cc1ccc(C(=N)CC(Br)CBr)cc1 | addition of bromine to the C=C bond | -122.9 |
| C=CCC(=N)c1ccc(C)cc1 + ClCl (chlorine) → C=CCC(=N)c1ccc(C)c(Cl)c1 + Cl (hydrogen chloride) | chlorination of the aromatic ring | -126.5 |
| C=CCC(=N)c1ccc(C)cc1 + O[N+](=O)[O-] (nitric acid) → C=CCC(=N)c1ccc(C)cc1[N+](=O)[O-] + O (water) | nitration of the aromatic ring with nitric acid | -106.8 |
| C=CCC(=N)c1ccc(C)cc1 + ClCl (chlorine) → C=CC(Cl)C(=N)c1ccc(C)cc1 + Cl (hydrogen chloride) | chlorination of a saturated carbon | -115.0 |
| C=CCC(=N)c1ccc(C)cc1 + C (methane) → C=CCC=N + Cc1ccc(C)cc1 | exchange of groups with methane | 38.3 |
| C=CCC(=N)c1ccc(C)cc1 + Br (hydrogen bromide) → Cc1ccc(C(=N)CCCBr)cc1 | addition of hydrogen bromide to the C=C bond | -72.9 |
| O=C(O)C[SiH2]Cc1ccc(F)cc1 + O[N+](=O)[O-] (nitric acid) → O=C(O)C[SiH2]Cc1ccc(F)cc1[N+](=O)[O-] + O (water) | nitration of the aromatic ring with nitric acid | -114.3 |
| O=C(O)C[SiH2]Cc1ccc(F)cc1 + CO (methanol) → COC(=O)C[SiH2]Cc1ccc(F)cc1 + O (water) | esterification with methanol | -18.3 |
| O=C(O)C[SiH2]Cc1ccc(F)cc1 + O[N+](=O)[O-] (nitric acid) → O=C(O)C[SiH2]Cc1ccc(F)c([N+](=O)[O-])c1 + O (water) | nitration of the aromatic ring with nitric acid | -94.7 |
| O=C(O)C[SiH2]Cc1ccc(F)cc1 + ClCl (chlorine) → O=C(O)C[SiH2]Cc1ccc(F)cc1Cl + Cl (hydrogen chloride) | chlorination of the aromatic ring | -123.8 |
| O=C(O)C[SiH2]Cc1ccc(F)cc1 + CN (methylamine) → CNC(=O)C[SiH2]Cc1ccc(F)cc1 + O (water) | condensation of the acid with methylamine | -28.5 |
| O=C(O)C[SiH2]Cc1ccc(F)cc1 + C (methane) → CC[SiH2]Cc1ccc(F)cc1 + O=CO (formic acid) | exchange of groups with methane | 56.4 |
| O=C(O)C[SiH2]Cc1ccc(F)cc1 → C[SiH2]Cc1ccc(F)cc1 + O=C=O (carbon dioxide) | loss of carbon dioxide | -24.4 |
| O=C(O)C[SiH2]Cc1ccc(F)cc1 + C (methane) → CC(=O)O (acetic acid) + C[SiH2]Cc1ccc(F)cc1 | exchange of groups with methane | 13.7 |